Bond dissociation enthalpy by substituent, calculated (isolated molecules, 298.15 K, machine-learned potential, ±3 kJ/mol)

{"substituent": "methylsulfonyl", "molecule": "COc1cccc2ccc(S(C)(=O)=O)cc12", "product": "COc1cc[c]c2ccc(S(C)(=O)=O)cc12 + [H]", "bond_dissociation_enthalpy_kj_per_mol": 478}
{"substituent": "isopropyl", "molecule": "COc1cccc2ccc(C(C)C)cc12", "product": "COc1cc[c]c2ccc(C(C)C)cc12 + [H]", "bond_dissociation_enthalpy_kj_per_mol": 476}
{"substituent": "acetyl", "molecule": "COc1cccc2ccc(C(C)=O)cc12", "product": "COc1cc[c]c2ccc(C(C)=O)cc12 + [H]", "bond_dissociation_enthalpy_kj_per_mol": 478}
{"substituent": "tert-butyl", "molecule": "COc1cccc2ccc(C(C)(C)C)cc12", "product": "COc1cc[c]c2ccc(C(C)(C)C)cc12 + [H]", "bond_dissociation_enthalpy_kj_per_mol": 476}
{"substituent": "mercapto", "molecule": "COc1cccc2ccc(S)cc12", "product": "COc1cc[c]c2ccc(S)cc12 + [H]", "bond_dissociation_enthalpy_kj_per_mol": 477}
{"substituent": "acetamido", "molecule": "COc1cccc2ccc(NC(C)=O)cc12", "product": "COc1cc[c]c2ccc(NC(C)=O)cc12 + [H]", "bond_dissociation_enthalpy_kj_per_mol": 477}
{"substituent": "H", "molecule": "COc1cccc2ccccc12 (1-methoxynaphthalene)", "product": "COc1cc[c]c2ccccc12 + [H]", "bond_dissociation_enthalpy_kj_per_mol": 477}
{"substituent": "hydroxymethyl", "molecule": "COc1cccc2ccc(CO)cc12", "product": "COc1cc[c]c2ccc(CO)cc12 + [H]", "bond_dissociation_enthalpy_kj_per_mol": 477}

{"substituent": "acetoxy", "molecule": "CC(=O)Oc1cccc(C(=O)CCO)c1", "product": "CC(=O)Oc1cccc(C(=O)[CH]CO)c1 + [H]", "bond_dissociation_enthalpy_kj_per_mol": 394}
{"substituent": "tert-butyl", "molecule": "CC(C)(C)c1cccc(C(=O)CCO)c1", "product": "CC(C)(C)c1cccc(C(=O)[CH]CO)c1 + [H]", "bond_dissociation_enthalpy_kj_per_mol": 394}
{"substituent": "cyano", "molecule": "N#Cc1cccc(C(=O)CCO)c1", "product": "N#Cc1cccc(C(=O)[CH]CO)c1 + [H]", "bond_dissociation_enthalpy_kj_per_mol": 393}
{"substituent": "H", "molecule": "O=C(CCO)c1ccccc1", "product": "O=C([CH]CO)c1ccccc1 + [H]", "bond_dissociation_enthalpy_kj_per_mol": 394}
{"substituent": "chloro", "molecule": "O=C(CCO)c1cccc(Cl)c1", "product": "O=C([CH]CO)c1cccc(Cl)c1 + [H]", "bond_dissociation_enthalpy_kj_per_mol": 393}
{"substituent": "amino", "molecule": "Nc1cccc(C(=O)CCO)c1", "product": "Nc1cccc(C(=O)[CH]CO)c1 + [H]", "bond_dissociation_enthalpy_kj_per_mol": 394}
{"substituent": "benzyl", "molecule": "O=C(CCO)c1cccc(Cc2ccccc2)c1", "product": "O=C([CH]CO)c1cccc(Cc2ccccc2)c1 + [H]", "bond_dissociation_enthalpy_kj_per_mol": 394}
{"substituent": "aminomethyl", "molecule": "NCc1cccc(C(=O)CCO)c1", "product": "NCc1cccc(C(=O)[CH]CO)c1 + [H]", "bond_dissociation_enthalpy_kj_per_mol": 394}